## Calculated vibrations (isolated molecules, harmonic)

### BrC1=CCC[C@H]1[C@H]1CO1, C7H9BrO

Harmonic vibrations (cm^-1): 64, 77, 133, 213, 230, 262, 311, 373, 467, 555, 680, 799, 826, 845, 863, 887, 922, 948, 991, 1016, 1048, 1071, 1104, 1125, 1158, 1175, 1211, 1236, 1256, 1286, 1289, 1314, 1332, 1355, 1455, 1491, 1508, 1534, 1663, 3034, 3065, 3075, 3089, 3114, 3118, 3122, 3212, 3217
Zero-point energy: 91.7 kcal/mol
Entropy at 298.15 K (vibrations below 60 cm^-1 counted as 60): 396.5 J/(mol K)
Rotational constants (GHz): 1.460, 0.914, 0.597

### BrC1=CCC[C@H]1[C@@H]1CO1, C7H9BrO

Harmonic vibrations (cm^-1): 73, 103, 136, 204, 243, 264, 331, 399, 480, 608, 702, 762, 820, 844, 856, 890, 925, 938, 991, 1016, 1044, 1059, 1104, 1115, 1167, 1177, 1192, 1227, 1260, 1286, 1293, 1331, 1348, 1373, 1434, 1484, 1501, 1534, 1665, 3052, 3059, 3070, 3094, 3119, 3122, 3125, 3218, 3221
Zero-point energy: 91.9 kcal/mol
Entropy at 298.15 K (vibrations below 60 cm^-1 counted as 60): 390.2 J/(mol K)
Rotational constants (GHz): 1.758, 0.874, 0.680

### FC(F)(F)[C@]1(/N=N/[C@@H]2CC[C@@H]3CCCCC[C@H]3C2)CN1, C14H22F3N3

Harmonic vibrations (cm^-1): 17, 29, 40, 62, 95, 106, 119, 148, 168, 193, 215, 239, 260, 280, 308, 330, 344, 372, 373, 393, 412, 423, 450, 498, 510, 517, 522, 548, 584, 618, 627, 719, 743, 774, 805, 829, 841, 855, 875, 897, 926, 935, 951, 955, 972, 982, 998, 1002, 1009, 1034, 1066, 1080, 1085, 1095, 1117, 1118, 1136, 1143, 1145, 1152, 1183, 1207, 1210, 1221, 1224, 1234, 1240, 1268, 1269, 1283, 1286, 1300, 1316, 1324, 1335, 1339, 1346, 1348, 1376, 1380, 1382, 1390, 1396, 1397, 1403, 1407, 1409, 1473, 1486, 1489, 1493, 1495, 1497, 1502, 1509, 1510, 1517, 1604, 2988, 3005, 3014, 3015, 3018, 3024, 3027, 3028, 3039, 3042, 3047, 3052, 3056, 3064, 3072, 3076, 3076, 3084, 3094, 3131, 3237, 3457
Zero-point energy: 225.5 kcal/mol
Entropy at 298.15 K (vibrations below 60 cm^-1 counted as 60): 576.2 J/(mol K)
Rotational constants (GHz): 0.809, 0.133, 0.122

### C[Si](C)(C)n1cc(CO)cn1, C7H14N2OSi

Harmonic vibrations (cm^-1): 28, 43, 81, 108, 144, 152, 162, 174, 187, 192, 202, 250, 266, 296, 339, 386, 487, 634, 651, 673, 682, 706, 713, 737, 776, 779, 835, 866, 875, 875, 891, 976, 989, 1017, 1062, 1120, 1186, 1220, 1245, 1292, 1293, 1299, 1343, 1372, 1417, 1431, 1441, 1453, 1461, 1462, 1466, 1470, 1479, 1520, 1613, 3021, 3031, 3033, 3033, 3099, 3113, 3116, 3118, 3119, 3125, 3126, 3244, 3247, 3835
Zero-point energy: 128.8 kcal/mol
Entropy at 298.15 K (vibrations below 60 cm^-1 counted as 60): 490.8 J/(mol K)
Rotational constants (GHz): 2.037, 0.483, 0.458

### O=CC/C=C/c1ccco1, C8H8O2

Harmonic vibrations (cm^-1): 42, 45, 100, 119, 144, 295, 326, 386, 448, 522, 604, 674, 747, 750, 807, 849, 855, 880, 899, 937, 972, 990, 1032, 1070, 1096, 1117, 1187, 1206, 1244, 1287, 1300, 1327, 1335, 1414, 1428, 1468, 1532, 1608, 1709, 1782, 2925, 3041, 3112, 3166, 3175, 3259, 3270, 3293
Zero-point energy: 88.3 kcal/mol
Entropy at 298.15 K (vibrations below 60 cm^-1 counted as 60): 405.9 J/(mol K)
Rotational constants (GHz): 4.924, 0.514, 0.485

### COc1cc(N)nc(OC)n1, C6H9N3O2

Harmonic vibrations (cm^-1): 96, 106, 175, 180, 192, 212, 242, 249, 259, 372, 418, 445, 465, 508, 598, 608, 705, 713, 719, 793, 822, 972, 998, 1023, 1082, 1105, 1156, 1185, 1187, 1217, 1227, 1253, 1322, 1416, 1442, 1486, 1495, 1496, 1508, 1509, 1515, 1523, 1634, 1638, 1664, 3057, 3063, 3136, 3145, 3168, 3172, 3230, 3600, 3724
Zero-point energy: 100.4 kcal/mol
Entropy at 298.15 K (vibrations below 60 cm^-1 counted as 60): 416.6 J/(mol K)
Rotational constants (GHz): 1.511, 0.944, 0.586